Computed bond dissociation enthalpies (gas phase, 298.15 K, machine-learned potential, ±2 kJ/mol):

C=CC1CCCC(Cc2ccccc2)C1:

bond	radicals formed	bond dissociation enthalpy (kJ/mol)
C-C	C=CC1C[CH]CCC1 + benzyl radical, [CH2]c1ccccc1	324
C-H	C=C[C]1CCCC(Cc2ccccc2)C1 + hydrogen atom, [H]	349
C-H	C=CC1CCCC([CH]c2ccccc2)C1 + hydrogen atom, [H]	382
C-H	C=CC1CCC[C](Cc2ccccc2)C1 + hydrogen atom, [H]	409
C-H	C=CC1C[CH]CC(Cc2ccccc2)C1 + hydrogen atom, [H]	414
C-H	C=CC1CC[CH]C(Cc2ccccc2)C1 + hydrogen atom, [H]	416
C-H	C=CC1[CH]CCC(Cc2ccccc2)C1 + hydrogen atom, [H]	416
C-H	C=CC1[CH]C(Cc2ccccc2)CCC1 + hydrogen atom, [H]	417
C-C	vinyl radical, [CH]=C + [CH]1CCCC(Cc2ccccc2)C1	418
C-C	[CH2]C1CCCC(C=C)C1 + phenyl radical, [c]1ccccc1	434
C-H	C=[C]C1CCCC(Cc2ccccc2)C1 + hydrogen atom, [H]	451
C-H	[CH]=CC1CCCC(Cc2ccccc2)C1 + hydrogen atom, [H]	464
C-H	C=CC1CCCC(Cc2[c]cccc2)C1 + hydrogen atom, [H]	470
C-H	C=CC1CCCC(Cc2c[c]ccc2)C1 + hydrogen atom, [H]	470
C-H	C=CC1CCCC(Cc2cc[c]cc2)C1 + hydrogen atom, [H]	472

CN(C)c1cnc(CN)nc1:

bond	radicals formed	bond dissociation enthalpy (kJ/mol)
C-N	methyl radical, [CH3] + C[N]c1cnc(CN)nc1	295
C-N	[CH2]c1ncc(N(C)C)cn1 + amino radical, [NH2]	312
C-H	CN(C)c1cnc([CH]N)nc1 + hydrogen atom, [H]	323
C-H	[CH2]N(C)c1cnc(CN)nc1 + hydrogen atom, [H]	380
C-C	CN(C)c1cn[c]nc1 + [CH2]N	399
C-N	C[N]C + NCc1nc[c]cn1	401
N-H	CN(C)c1cnc(C[NH])nc1 + hydrogen atom, [H]	417
C-H	CN(C)c1[c]nc(CN)nc1 + hydrogen atom, [H]	433

C=CCCCCCCc1ccccc1:

bond	radicals formed	bond dissociation enthalpy (kJ/mol)
C-C	allyl radical, [CH2]C=C + [CH2]CCCCc1ccccc1	312
C-C	[CH2]CCCCC=C + benzyl radical, [CH2]c1ccccc1	324
C-H	C=C[CH]CCCCCc1ccccc1 + hydrogen atom, [H]	358
C-H	C=CCCCCC[CH]c1ccccc1 + hydrogen atom, [H]	370
C-C	[CH2]CC=C + [CH2]CCCc1ccccc1	372
C-C	[CH2]CCC=C + [CH2]CCc1ccccc1	373
C-C	[CH2]CCCC=C + [CH2]Cc1ccccc1	375
C-H	C=CCCC[CH]CCc1ccccc1 + hydrogen atom, [H]	412
C-H	C=CCC[CH]CCCc1ccccc1 + hydrogen atom, [H]	414
C-H	C=CCCCC[CH]Cc1ccccc1 + hydrogen atom, [H]	414
C-H	C=CC[CH]CCCCc1ccccc1 + hydrogen atom, [H]	415
C-C	vinyl radical, [CH]=C + [CH2]CCCCCc1ccccc1	419
C-C	[CH2]CCCCCC=C + phenyl radical, [c]1ccccc1	430
C-H	C=[C]CCCCCCc1ccccc1 + hydrogen atom, [H]	450
C-H	[CH]=CCCCCCCc1ccccc1 + hydrogen atom, [H]	464
C-H	C=CCCCCCCc1[c]cccc1 + hydrogen atom, [H]	468
C-H	C=CCCCCCCc1c[c]ccc1 + hydrogen atom, [H]	470
C-H	C=CCCCCCCc1cc[c]cc1 + hydrogen atom, [H]	472

C(=Cc1cccc(C2CC2)c1)Cc1ccccc1:

bond	radicals formed	bond dissociation enthalpy (kJ/mol)
C-H	[CH](C=Cc1cccc(C2CC2)c1)c1ccccc1 + hydrogen atom, [H]	324
C-C	[CH2]C=Cc1cccc(C2CC2)c1 + phenyl radical, [c]1ccccc1	353
C-C	[CH]=Cc1cccc(C2CC2)c1 + benzyl radical, [CH2]c1ccccc1	371
C-H	C(=Cc1cccc([C]2CC2)c1)Cc1ccccc1 + hydrogen atom, [H]	407
C-H	[C](=CCc1ccccc1)c1cccc(C2CC2)c1 + hydrogen atom, [H]	438
C-H	[C](=Cc1cccc(C2CC2)c1)Cc1ccccc1 + hydrogen atom, [H]	451
C-H	[CH]1CC1c1cccc(C=CCc2ccccc2)c1 + hydrogen atom, [H]	452
C-H	[c]1c(C=CCc2ccccc2)cccc1C1CC1 + hydrogen atom, [H]	461
C-C	[c]1cccc(C=CCc2ccccc2)c1 + [CH]1CC1	469
C-H	[c]1ccc(C2CC2)cc1C=CCc1ccccc1 + hydrogen atom, [H]	469
C-H	[c]1cccc(CC=Cc2cccc(C3CC3)c2)c1 + hydrogen atom, [H]	470
C-H	[c]1cc(C=CCc2ccccc2)cc(C2CC2)c1 + hydrogen atom, [H]	470
C-H	[c]1ccc(CC=Cc2cccc(C3CC3)c2)cc1 + hydrogen atom, [H]	470
C-H	[c]1ccccc1CC=Cc1cccc(C2CC2)c1 + hydrogen atom, [H]	472
C-H	[c]1ccc(C=CCc2ccccc2)cc1C1CC1 + hydrogen atom, [H]	473
C-C	[CH]=CCc1ccccc1 + [c]1cccc(C2CC2)c1	488